## Conformers (computed, gas phase, atoms numbered as in the SMILES, hydrogens last, ±0.004 eV)

### CC(=O)CSSCBr

conformer	shape	energy above the lowest (eV)
1	C1-C2-C4-S5 76°; C2-C4-S5-S6 74°; C4-S5-S6-C7 -84°; S5-S6-C7-Br8 -60°	0.000
2	C1-C2-C4-S5 45°; C2-C4-S5-S6 53°; C4-S5-S6-C7 91°; S5-S6-C7-Br8 -75°	0.024
3	C1-C2-C4-S5 -60°; C2-C4-S5-S6 -45°; C4-S5-S6-C7 -73°; S5-S6-C7-Br8 -64°	0.039
4	C1-C2-C4-S5 -168°; C2-C4-S5-S6 86°; C4-S5-S6-C7 -79°; S5-S6-C7-Br8 103°	0.043
5	C1-C2-C4-S5 106°; C2-C4-S5-S6 -66°; C4-S5-S6-C7 -89°; S5-S6-C7-Br8 79°	0.047

### CCO[C@@]1(C(F)F)CCS[C@@H](CO)C[C@@H]1C#Cc1nnn[nH]1

conformer	shape	energy above the lowest (eV)
1	C1-C2-O3-C4 -116°; C2-O3-C4-C5 65°; O3-C4-C5-F6 -68°; S10-C11-C12-O13 -173°; C11-C12-O13-H36 175°	0.000
2	C1-C2-O3-C4 -175°; C2-O3-C4-C5 72°; O3-C4-C5-F6 180°; S10-C11-C12-O13 52°; C11-C12-O13-H36 -65°	0.036
3	C1-C2-O3-C4 -117°; C2-O3-C4-C5 64°; O3-C4-C5-F6 -69°; S10-C11-C12-O13 -171°; C11-C12-O13-H36 -85°	0.037
4	C1-C2-O3-C4 -178°; C2-O3-C4-C5 -166°; O3-C4-C5-F6 71°; S10-C11-C12-O13 -59°; C11-C12-O13-H36 52°	0.049

### CCO[C@@]1(C(F)F)CCS[C@@H](CO)C[C@H]1C#Cc1nnn[nH]1

conformer	shape	energy above the lowest (eV)
1	C1-C2-O3-C4 -172°; C2-O3-C4-C5 -65°; O3-C4-C5-F6 78°; S10-C11-C12-O13 67°; C11-C12-O13-H36 -172°	0.000
2	C1-C2-O3-C4 175°; C2-O3-C4-C5 -58°; O3-C4-C5-F6 -159°; S10-C11-C12-O13 -57°; C11-C12-O13-H36 58°	0.023
3	C1-C2-O3-C4 -171°; C2-O3-C4-C5 -60°; O3-C4-C5-F6 78°; S10-C11-C12-O13 66°; C11-C12-O13-H36 87°	0.039
4	C1-C2-O3-C4 -78°; C2-O3-C4-C5 -39°; O3-C4-C5-F6 78°; S10-C11-C12-O13 -57°; C11-C12-O13-H36 57°	0.050
5	C1-C2-O3-C4 107°; C2-O3-C4-C5 -62°; O3-C4-C5-F6 76°; S10-C11-C12-O13 -172°; C11-C12-O13-H36 -79°	0.058

### CC(C)c1ccc(NC(=O)CC(=O)O)cc1

conformer	shape	energy above the lowest (eV)
1	C1-C2-C4-C5 -117°; C6-C7-N8-C9 -1°; C7-N8-C9-O10 1°; N8-C9-C11-C12 20°; C9-C11-C12-O13 -27°; hydrogen bond N8-H···O13 1.91 Å	0.000
2	C1-C2-C4-C5 -60°; C6-C7-N8-C9 179°; C7-N8-C9-O10 0°; N8-C9-C11-C12 11°; C9-C11-C12-O13 -13°; hydrogen bond N8-H···O13 1.90 Å	0.001
3	C1-C2-C4-C5 119°; C6-C7-N8-C9 -174°; C7-N8-C9-O10 -2°; N8-C9-C11-C12 144°; C9-C11-C12-O13 -152°; hydrogen bond O14-H···O10 1.73 Å	0.043
4	C1-C2-C4-C5 64°; C6-C7-N8-C9 -178°; C7-N8-C9-O10 0°; N8-C9-C11-C12 46°; C9-C11-C12-O13 108°	0.108

### CSc1ccnc(N(C)COCN2CC[C@@H](N(C)C)CSC2)n1

conformer	shape	energy above the lowest (eV)
1	C1-S2-C3-C4 -179°; N6-C7-N8-C9 -3°; C7-N8-C10-O11 100°; N8-C10-O11-C12 -65°; C10-O11-C12-N13 -65°	0.000
2	C1-S2-C3-C4 -179°; N6-C7-N8-C9 0°; C7-N8-C10-O11 68°; N8-C10-O11-C12 66°; C10-O11-C12-N13 -137°	0.009
3	C1-S2-C3-C4 -180°; N6-C7-N8-C9 -10°; C7-N8-C10-O11 85°; N8-C10-O11-C12 -121°; C10-O11-C12-N13 137°	0.077
4	C1-S2-C3-C4 179°; N6-C7-N8-C9 -170°; C7-N8-C10-O11 -82°; N8-C10-O11-C12 174°; C10-O11-C12-N13 67°	0.158
5	C1-S2-C3-C4 180°; N6-C7-N8-C9 -12°; C7-N8-C10-O11 76°; N8-C10-O11-C12 -166°; C10-O11-C12-N13 -66°	0.167

### CC(=O)O/C=C/OCS

conformer	shape	energy above the lowest (eV)
1	C1-C2-O4-C5 179°; C2-O4-C5-C6 -168°; C5-C6-O7-C8 -5°; C6-O7-C8-S9 -78°; O7-C8-S9-H17 81°	0.000
2	C1-C2-O4-C5 -178°; C2-O4-C5-C6 -173°; C5-C6-O7-C8 -1°; C6-O7-C8-S9 75°; O7-C8-S9-H17 74°	0.001
3	C1-C2-O4-C5 -178°; C2-O4-C5-C6 180°; C5-C6-O7-C8 145°; C6-O7-C8-S9 68°; O7-C8-S9-H17 67°	0.024
4	C1-C2-O4-C5 -180°; C2-O4-C5-C6 179°; C5-C6-O7-C8 1°; C6-O7-C8-S9 -179°; O7-C8-S9-H17 -74°	0.028
5	C1-C2-O4-C5 -178°; C2-O4-C5-C6 -171°; C5-C6-O7-C8 -149°; C6-O7-C8-S9 69°; O7-C8-S9-H17 68°	0.029